# Heats of reaction (computed, gas phase, 298.15 K, from a machine-learned potential, ±3 kJ/mol)

reaction,type,heat of reaction (kJ/mol),Gibbs energy of reaction (kJ/mol)
C#CCc1ccc(C#N)o1 + nitric acid (O[N+](=O)[O-]) → C#CCc1oc(C#N)cc1[N+](=O)[O-] + water (O),nitration of the aromatic ring with nitric acid,-106,-100
C#CCc1ccc(C#N)o1 + nitric acid (O[N+](=O)[O-]) → C#CCc1cc([N+](=O)[O-])c(C#N)o1 + water (O),nitration of the aromatic ring with nitric acid,-96,-90
NC(=O)c1cnc(C(=O)O)nc1 + methanol (CO) → COC(=O)c1ncc(C(N)=O)cn1 + water (O),esterification with methanol,-13,-9
NC(=O)c1cnc(C(=O)O)nc1 + methane (C) → Cc1cnc(C(=O)O)nc1 + formamide (NC=O),exchange of groups with methane,22,9